# Heats of reaction (calculated, gas phase, 298.15 K, machine-learned potential, ±0.03 eV)

| reaction | reaction enthalpy (eV) | Gibbs energy of reaction (eV) | log10 K |
| --- | --- | --- | --- |
| COC(=O)C(C#N)C(Cl)OC + hydrogen chloride, Cl -> COCC(C#N)C(=O)OC + chlorine, ClCl | 1.373 | 1.333 | -22.5 |
| COCC(C#N)C(=O)OCCl + hydrogen chloride, Cl -> COCC(C#N)C(=O)OC + chlorine, ClCl | 1.174 | 1.138 | -19.2 |
| acetonitrile, CC#N + COCCC(=O)OC -> COCC(C#N)C(=O)OC + methane, C | 0.095 | 0.146 | -2.5 |
| methyl formate, COC=O + COCC(C)C#N -> COCC(C#N)C(=O)OC + methane, C | -0.193 | -0.107 | 1.8 |